# Reaction enthalpies from bond strengths (calculated, gas phase, 298.15 K, bond dissociation enthalpies in kJ/mol, machine-learned potential, ±2 kJ/mol)

CN(C)C1CCC(C(F)F)C1 + F → CN(C)C1CCC(F)C1 + FCF; broken C-C in CN(C)C1CCC(C(F)F)C1 389, F-H in F 570; formed C-F in CN(C)C1CCC(F)C1 471, C-H in FCF 425; ΔH 959 - 896 = 63 kJ/mol

CN(C)C(=O)CB(O)O + [H][H] → CB(O)O + CN(C)C=O; broken C-C in CN(C)C(=O)CB(O)O 366, H-H in [H][H] 435; formed C-H in CB(O)O 413, C-H in CN(C)C=O 395; ΔH 801 - 808 = -7 kJ/mol

NC(=O)C1COC(=O)C1Cl + BrBr → NC(=O)C1COC(=O)C1(Cl)Br + Br; broken C-H in NC(=O)C1COC(=O)C1Cl 382, Br-Br in BrBr 192; formed C-Br in NC(=O)C1COC(=O)C1(Cl)Br 239, H-Br in Br 365; ΔH 574 - 604 = -30 kJ/mol